**Conformers (computed, isolated molecules, atoms numbered as in the SMILES, hydrogens last, from a machine-learned potential, ±0.4 kJ/mol)**

NC(=O)[C@]12COC[C@H](B(O)O)[C@@H]1[C@H]2Cl

conformer,shape,energy above the lowest (kJ/mol)
1,H15-N1-C2-O3 6°; N1-C2-C4-C5 -36°; C7-C8-B9-O10 -169°; C8-B9-O10-H22 -180°; C8-B9-O11-H23 179°,0.0
2,H15-N1-C2-O3 9°; N1-C2-C4-C5 -34°; C7-C8-B9-O10 -171°; C8-B9-O10-H22 11°; C8-B9-O11-H23 -12°,7.5

NC(=O)[C@]12COCO[C@@]1(C(=O)O)N2

conformer,shape,energy above the lowest (kJ/mol)
1,H14-N1-C2-O3 167°; N1-C2-C4-C5 -140°; O8-C9-C10-O11 147°; C9-C10-O12-H20 -177°,0.0
2,H14-N1-C2-O3 155°; N1-C2-C4-C5 -162°; O8-C9-C10-O11 157°; C9-C10-O12-H20 4°; hydrogen bond N1-H···O11 1.90 Å; hydrogen bond O12-H···O8 1.94 Å,3.1
3,H14-N1-C2-O3 12°; N1-C2-C4-C5 -126°; O8-C9-C10-O11 -23°; C9-C10-O12-H20 176°,5.5
4,H14-N1-C2-O3 4°; N1-C2-C4-C5 -131°; O8-C9-C10-O11 -47°; C9-C10-O12-H20 -3°; hydrogen bond O12-H···N13 2.05 Å,9.3
5,H14-N1-C2-O3 -164°; N1-C2-C4-C5 62°; O8-C9-C10-O11 169°; C9-C10-O12-H20 4°; hydrogen bond O12-H···O8 1.94 Å,9.4